Computed geometry and vibrations of CN(C)[C@]12CCCO[C@H]1[C@@](C=O)(C(=O)[C@@H]1CC[C@@H](N)CC1)C2, C17H28N2O3 (isolated molecules, Å, at the energy minimum)

Vibrational wavenumbers, cm⁻¹: 27, 38, 44, 62, 78, 98, 111, 126, 133, 153, 161, 191, 196, 207, 257, 263, 268, 274, 276, 311, 321, 332, 354, 360, 385, 389, 411, 430, 468, 471, 482, 499, 521, 527, 589, 641, 644, 683, 757, 786, 793, 798, 826, 840, 867, 877, 879, 895, 904, 920, 956, 968, 980, 983, 995, 999, 1010, 1029, 1040, 1058, 1067, 1070, 1072, 1104, 1113, 1120, 1138, 1140, 1144, 1146, 1167, 1177, 1184, 1198, 1204, 1231, 1244, 1247, 1254, 1258, 1270, 1286, 1308, 1314, 1317, 1324, 1328, 1342, 1362, 1367, 1379, 1387, 1392, 1395, 1408, 1408, 1410, 1424, 1433, 1444, 1469, 1479, 1482, 1486, 1488, 1491, 1494, 1496, 1498, 1509, 1512, 1513, 1528, 1654, 1747, 1776, 2923, 2966, 2971, 2975, 2983, 3016, 3026, 3027, 3031, 3035, 3042, 3045, 3050, 3076, 3078, 3079, 3090, 3090, 3094, 3095, 3101, 3109, 3112, 3126, 3144, 3170, 3489, 3574
Zero-point energy: 276.8 kcal/mol
Entropy at 298.15 K (vibrations below 60 cm^-1 counted as 60): 634.5 J/(mol K)
Rotational constants (GHz): 0.578, 0.180, 0.155

50
C17H28N2O3
N -2.000 -1.054 5.062
O 1.837 0.087 0.006
H 0.239 -1.337 3.523
C 0.105 -0.384 3.010
H 0.001 0.668 4.884
H 2.576 2.394 -0.984
H -1.489 -0.920 5.926
C -0.453 0.136 -0.702
H -2.945 -1.309 5.321
C -0.702 -0.665 1.737
C -2.809 -0.018 3.006
C -0.170 1.287 -1.671
H 1.093 -0.015 2.734
C -0.693 0.493 0.762
H 1.847 -1.926 -2.993
H 1.993 -1.091 -4.546
C 2.239 1.116 -2.710
H -2.130 -2.012 2.586
C -0.578 0.599 3.958
C -1.540 -0.788 -1.209
H 3.571 -0.488 -0.972
H -0.997 1.607 -2.294
H -0.666 -0.555 -5.113
N 0.358 -0.475 -3.313
C 3.044 1.546 -1.486
C -2.155 -1.043 2.086
H 0.428 0.830 -5.003
H 2.855 0.429 -3.295
H -1.108 0.810 -4.103
H 4.047 1.854 -1.785
H 3.728 0.658 0.371
H 2.015 1.971 -3.351
H -0.596 1.591 3.510
C -2.011 0.193 4.289
O -2.545 -0.395 -1.748
H -0.242 -1.516 1.225
H -2.752 -1.159 1.179
C 1.280 -1.485 -3.810
H -1.382 -1.865 -1.017
H -2.900 0.941 2.493
C -0.273 0.201 -4.436
H 0.707 -2.277 -4.293
H -2.476 1.015 4.846
H -3.822 -0.347 3.253
C 0.944 0.418 -2.309
H 1.079 -1.493 -1.094
O -0.880 1.644 1.086
C 0.965 -0.409 -0.985
H 0.237 2.139 -1.132
C 3.128 0.399 -0.499